Calculated bond dissociation enthalpy by substituent (gas phase, 298.15 K, from a machine-learned potential, ±3 kJ/mol):

| substituent | molecule | product | bond dissociation enthalpy (kJ/mol) |
| --- | --- | --- | --- |
| methoxycarbonyl | COC(=O)[SiH2]OCCc1ccccc1 | COC(=O)[SiH]OCCc1ccccc1 + [H] | 383 |
| mercapto | S[SiH2]OCCc1ccccc1 | S[SiH]OCCc1ccccc1 + [H] | 385 |
| H | [SiH3]OCCc1ccccc1 | [SiH2]OCCc1ccccc1 + [H] | 386 |
| chloro | Cl[SiH2]OCCc1ccccc1 | Cl[SiH]OCCc1ccccc1 + [H] | 389 |
| 4-aminophenyl | Nc1ccc([SiH2]OCCc2ccccc2)cc1 | Nc1ccc([SiH]OCCc2ccccc2)cc1 + [H] | 392 |
| chloromethyl | ClC[SiH2]OCCc1ccccc1 | ClC[SiH]OCCc1ccccc1 + [H] | 393 |
| aminomethyl | NC[SiH2]OCCc1ccccc1 | NC[SiH]OCCc1ccccc1 + [H] | 393 |
| dimethylamino | CN(C)[SiH2]OCCc1ccccc1 | CN(C)[SiH]OCCc1ccccc1 + [H] | 399 |